Computed electron affinities of radicals (isolated molecules, 298.15 K, machine-learned potential, ±2 kJ/mol)

radical: anion; electron affinity (kJ/mol)
- COCN(CF)C([O])=O: COCN(CF)C(=O)[O-]; 375.0
- [CH2]C(=O)Oc1cnc(F)nc1: [CH2-]C(=O)Oc1cnc(F)nc1; 256.8
- [CH2]C(=O)c1ncnc(B(O)O)n1: [CH2-]C(=O)c1ncnc(B(O)O)n1; 210.3
- CC(=O)c1ncnc(B([O])O)n1: CC(=O)c1ncnc(B([O-])O)n1; 364.4
- [CH2]S(=O)(=O)c1cc(=O)c2ccccc2o1: [CH2-]S(=O)(=O)c1cc(=O)c2ccccc2o1; 291.9